**Geometry and vibrations, computed (gas phase, Å, at the energy minimum)**

C=CCCC(=O)/N=C/NC(C)=O, C8H12N2O2:

24
C=CCCC(=O)/N=C/NC(C)=O C8H12N2O2
H 0.3233 0.5877 1.7007
H 1.9916 4.7519 1.7395
H -3.3934 -3.8097 -0.7706
C 0.9533 4.6009 2.0325
H 0.7759 5.0545 3.0007
H 1.2329 2.9229 0.1296
N 0.8864 2.4354 0.9399
H 0.6852 -3.4417 -1.2437
C -2.5241 -3.6214 -1.3835
C 0.6562 -0.8772 -0.3204
H 1.0351 -1.2001 -2.3525
C -1.3883 -3.1651 -0.8577
C 0.2126 -1.3991 -1.6609
O 0.8670 -1.5802 0.6420
O 0.2115 2.5840 3.1046
H -2.6093 -3.8256 -2.4434
H -0.3033 -3.2086 -2.6844
H -1.3269 -2.9744 0.2072
H 0.3183 5.0752 1.2847
C 0.6406 3.1325 2.1183
N 0.8619 0.5255 -0.3248
C -0.1536 -2.8783 -1.6559
C 0.6671 1.0928 0.8023
H -0.6200 -0.7817 -2.0041

Vibrational wavenumbers, cm⁻¹: 24, 36, 60, 75, 80, 94, 123, 162, 218, 250, 265, 282, 341, 418, 468, 506, 573, 586, 643, 656, 658, 703, 839, 866, 932, 935, 988, 999, 1013, 1035, 1044, 1057, 1064, 1120, 1181, 1208, 1229, 1275, 1286, 1315, 1350, 1363, 1399, 1405, 1457, 1458, 1476, 1485, 1492, 1520, 1676, 1693, 1762, 1801, 3042, 3046, 3053, 3082, 3096, 3125, 3139, 3156, 3167, 3180, 3234, 3615
Zero-point energy: 513.7 kJ/mol
Entropy at 298.15 K (vibrations below 60 cm^-1 counted as 60): 492.3 J/(mol K)
Rotational constants (GHz): 2.506, 0.309, 0.298

C=CCCC(=O)/N=C\NC(C)=O, C8H12N2O2:

24
C=CCCC(=O)/N=C\NC(C)=O C8H12N2O2
N -0.9546 -0.7237 1.3518
C -0.6360 1.6710 1.3359
H 0.7211 -3.1818 -2.5396
C -0.5941 0.3798 0.5648
C 2.2141 3.7358 0.7890
H -0.3432 -1.4678 -1.0505
C -0.5837 -3.5664 -0.8833
O -0.2920 0.3403 -0.6210
H -0.0848 -4.7707 -2.5557
H 3.2748 3.6575 0.6005
H -0.9860 -3.2943 -2.9563
H 1.7254 1.9884 -0.2520
H -1.2074 -2.7530 1.4447
H -0.3668 3.7848 1.1132
N -0.5907 -2.2405 -0.4425
H -0.0786 1.5199 2.2619
H -1.6766 1.8105 1.6398
H 1.8728 4.5880 1.3627
H -0.6421 2.9235 -0.3983
C -0.1220 2.8774 0.5602
C -0.9322 -1.9042 0.8302
C -0.2028 -3.7175 -2.3281
C 1.3565 2.8272 0.3264
O -0.8711 -4.4838 -0.1536

Vibrational wavenumbers, cm⁻¹: 21, 38, 56, 80, 90, 100, 127, 144, 209, 273, 289, 357, 379, 422, 464, 541, 587, 602, 632, 682, 714, 817, 844, 866, 934, 936, 975, 991, 1008, 1031, 1037, 1059, 1066, 1125, 1180, 1207, 1215, 1273, 1285, 1316, 1362, 1377, 1400, 1411, 1453, 1459, 1465, 1484, 1488, 1490, 1650, 1693, 1708, 1801, 3042, 3046, 3056, 3086, 3096, 3129, 3141, 3166, 3180, 3187, 3234, 3497
Zero-point energy: 514.8 kJ/mol
Entropy at 298.15 K (vibrations below 60 cm^-1 counted as 60): 485.8 J/(mol K)
Rotational constants (GHz): 2.339, 0.354, 0.327